Bond dissociation enthalpies (computed, gas phase, 298.15 K, from a machine-learned potential, ±0.7 kcal/mol):

CC(=O)OC(CC1CCC1)c1ccc(Cl)cc1:

| bond | radicals formed | bond dissociation enthalpy (kcal/mol) |
| --- | --- | --- |
| C-H | CC(=O)OC(CC1CCC1)c1c[c]c(Cl)cc1 + [H] | 114.3 |
| C-H | CC(=O)OC(CC1CCC1)c1[c]cc(Cl)cc1 + [H] | 113.2 |
| C-C | CC(=O)O[CH]CC1CCC1 + Clc1cc[c]cc1 | 102.6 |
| C-H | CC(=O)OC(CC1[CH]CC1)c1ccc(Cl)cc1 + [H] | 100.5 |
| C-H | CC(=O)OC(CC1C[CH]C1)c1ccc(Cl)cc1 + [H] | 100.1 |
| C-O | C[C]=O + [O]C(CC1CCC1)c1ccc(Cl)cc1 | 100.0 |
| C-H | CC(=O)OC([CH]C1CCC1)c1ccc(Cl)cc1 + [H] | 99.5 |
| C-H | [CH2]C(=O)OC(CC1CCC1)c1ccc(Cl)cc1 + [H] | 98.5 |
| C-H | CC(=O)OC(C[C]1CCC1)c1ccc(Cl)cc1 + [H] | 97.9 |
| C-Cl | CC(=O)OC(CC1CCC1)c1cc[c]cc1 + [Cl] | 96.9 |
| C-C | [CH3] + O=[C]OC(CC1CCC1)c1ccc(Cl)cc1 | 93.7 |
| C-C | [CH2]C(OC(C)=O)c1ccc(Cl)cc1 + [CH]1CCC1 | 92.4 |
| C-H | CC(=O)O[C](CC1CCC1)c1ccc(Cl)cc1 + [H] | 88.7 |
| C-O | CC([O])=O + Clc1ccc([CH]CC2CCC2)cc1 | 79.0 |
| C-C | CC(=O)O[CH]c1ccc(Cl)cc1 + [CH2]C1CCC1 | 76.9 |

C=Cc1ccccc1CSC1CC([Si](C)(C)C)CC(NO)CCN1:

| bond | radicals formed | bond dissociation enthalpy (kcal/mol) |
| --- | --- | --- |
| C-C | [CH]=C + C[Si](C)(C)C1CC(NO)CCNC(SCc2[c]cccc2)C1 | 115.2 |
| C-H | C=Cc1ccc[c]c1CSC1CC([Si](C)(C)C)CC(NO)CCN1 + [H] | 114.0 |
| C-H | C=Cc1cc[c]cc1CSC1CC([Si](C)(C)C)CC(NO)CCN1 + [H] | 113.9 |
| C-H | C=Cc1[c]cccc1CSC1CC([Si](C)(C)C)CC(NO)CCN1 + [H] | 112.9 |
| C-H | C=Cc1c[c]ccc1CSC1CC([Si](C)(C)C)CC(NO)CCN1 + [H] | 112.9 |
| C-H | [CH]=Cc1ccccc1CSC1CC([Si](C)(C)C)CC(NO)CCN1 + [H] | 111.8 |
| C-H | [CH2][Si](C)(C)C1CC(NO)CCNC(SCc2ccccc2C=C)C1 + [H] | 102.1 |
| C-H | C=[C]c1ccccc1CSC1CC([Si](C)(C)C)CC(NO)CCN1 + [H] | 101.5 |
| C-H | C=Cc1ccccc1CSC1CC([Si](C)(C)C)[CH]C(NO)CCN1 + [H] | 97.1 |
| C-H | C=Cc1ccccc1CSC1CC([Si](C)(C)C)CC(NO)[CH]CN1 + [H] | 96.6 |
| C-H | C=Cc1ccccc1CSC1[CH]C([Si](C)(C)C)CC(NO)CCN1 + [H] | 95.3 |
| C-H | C=Cc1ccccc1CSC1C[C]([Si](C)(C)C)CC(NO)CCN1 + [H] | 94.1 |
| C-Si | C=Cc1ccccc1CSC1CC([Si](C)C)CC(NO)CCN1 + [CH3] | 94.0 |
| C-C | C=Cc1[c]cccc1 + [CH2]SC1CC([Si](C)(C)C)CC(NO)CCN1 | 93.4 |
| C-H | C=Cc1ccccc1CSC1CC([Si](C)(C)C)C[C](NO)CCN1 + [H] | 92.4 |
| N-H | C=Cc1ccccc1CSC1CC([Si](C)(C)C)CC(NO)CC[N]1 + [H] | 92.4 |
| C-H | C=Cc1ccccc1CSC1CC([Si](C)(C)C)CC(NO)C[CH]N1 + [H] | 92.2 |
| C-Si | C=Cc1ccccc1CSC1C[CH]CC(NO)CCN1 + C[Si](C)C | 84.5 |
| C-H | C=Cc1ccccc1CS[C]1CC([Si](C)(C)C)CC(NO)CCN1 + [H] | 84.3 |
| C-H | C=Cc1ccccc1[CH]SC1CC([Si](C)(C)C)CC(NO)CCN1 + [H] | 84.1 |
| N-H | C=Cc1ccccc1CSC1CC([Si](C)(C)C)CC([N]O)CCN1 + [H] | 82.3 |
| O-H | C=Cc1ccccc1CSC1CC([Si](C)(C)C)CC(N[O])CCN1 + [H] | 76.0 |
| C-N | C=Cc1ccccc1CSC1CC([Si](C)(C)C)C[CH]CCN1 + [NH]O | 68.5 |
| C-S | C=Cc1ccccc1C[S] + C[Si](C)(C)C1C[CH]NCCC(NO)C1 | 68.0 |
| N-O | C=Cc1ccccc1CSC1CC([Si](C)(C)C)CC([NH])CCN1 + [OH] | 63.1 |
| C-S | [CH2]c1ccccc1C=C + C[Si](C)(C)C1CC([S])NCCC(NO)C1 | 62.1 |